Reaction enthalpies from bond strengths (calculated, isolated molecules, 298.15 K, bond dissociation enthalpies in kJ/mol, machine-learned potential, ±2 kJ/mol):

CS(=O)(=O)COC(=O)CCl + ammonia, N -> CS(=O)(=O)CN + O=C(O)CCl
Broken: C-O in CS(=O)(=O)COC(=O)CCl 367, N-H in ammonia, N 449
Formed: C-N in CS(=O)(=O)CN 376, O-H in O=C(O)CCl 460
ΔH = 816 - 836 = -20 kJ/mol

CS(=O)(=O)COC(=O)CF + water, O -> CS(=O)(=O)COC(=O)CO + hydrogen fluoride, F
Broken: C-F in CS(=O)(=O)COC(=O)CF 434, O-H in water, O 496
Formed: C-O in CS(=O)(=O)COC(=O)CO 375, F-H in hydrogen fluoride, F 570
ΔH = 930 - 945 = -15 kJ/mol

CS(=O)(=O)COC(=O)CO + chloromethane, CCl -> methanol, CO + CS(=O)(=O)COC(=O)CCl
Broken: O-C in CS(=O)(=O)COC(=O)CO 375, C-Cl in chloromethane, CCl 350
Formed: O-C in methanol, CO 384, C-Cl in CS(=O)(=O)COC(=O)CCl 317
ΔH = 725 - 701 = 24 kJ/mol